Enthalpies of homolysis of O=C(CC1CC1)SCF (calculated, isolated molecules, 298.15 K, ±0.5 kcal/mol)

bond	radicals formed	enthalpy of homolysis (kcal/mol)
C-H	O=C(CC1[CH]C1)SCF + hydrogen atom, [H]	108.9
C-H	O=C(C[C]1CC1)SCF + hydrogen atom, [H]	106.3
C-F	[CH2]SC(=O)CC1CC1 + fluorine atom, [F]	104.1
C-H	O=C(CC1CC1)S[CH]F + hydrogen atom, [H]	99.1
C-C	[CH2]C(=O)SCF + [CH]1CC1	93.8
C-H	O=C([CH]C1CC1)SCF + hydrogen atom, [H]	88.4
C-C	O=[C]SCF + [CH2]C1CC1	79.6
C-S	O=C([S])CC1CC1 + [CH2]F	77.2
C-S	O=[C]CC1CC1 + FC[S]	73.8